Computed forces (±0.009 eV/Å), one bond to hydrogen stretched or pressed. Atoms in the order of the SMILES, hydrogens last

molecule	bond	relaxed length (Å)	length (Å)	force on H, away from its neighbour (eV/Å)	energy above the relaxed shape (eV)
C=CCC[C@@H](C#CC)CC=O	C1–H12	1.082	0.996	3.862	0.153